Enthalpies of homolysis of C(#CC1CC2CCCCC2C1)c1ccsn1 (calculated, gas phase, 298.15 K, machine-learned potential, ±3 kJ/mol)

| bond | radicals formed | enthalpy of homolysis (kJ/mol) |
| --- | --- | --- |
| C-C | [C]#CC1CC2CCCCC2C1 + [c]1ccsn1 | 573.4 |
| C-C | [C]#Cc1ccsn1 + [CH]1CC2CCCCC2C1 | 509.2 |
| C-H | C(#CC1CC2CCCCC2C1)c1[c]csn1 + hydrogen atom ([H]) | 489.6 |
| C-H | C(#CC1CC2CCCCC2C1)c1c[c]sn1 + hydrogen atom ([H]) | 488.5 |
| C-H | C(#CC1CC2[CH]CCCC2C1)c1ccsn1 + hydrogen atom ([H]) | 414.8 |
| C-H | C(#CC1CC2C[CH]CCC2C1)c1ccsn1 + hydrogen atom ([H]) | 414.0 |
| C-H | C(#CC1[CH]C2CCCCC2C1)c1ccsn1 + hydrogen atom ([H]) | 411.1 |
| C-H | C(#CC1C[C]2CCCCC2C1)c1ccsn1 + hydrogen atom ([H]) | 397.1 |
| C-H | C(#Cc1ccsn1)[C]1CC2CCCCC2C1 + hydrogen atom ([H]) | 344.5 |